# Computed geometry (isolated molecules, Å, at the energy minimum)

## COC/C=N/C(=O)CCOC, C7H13NO3

Rotational constants (GHz): 1.332, 0.724, 0.532

24
C7H13NO3
H -0.2484 0.7137 -3.2644
H 1.2801 -1.3807 2.7577
H 2.6425 2.0618 -1.6719
H 0.6022 -0.8111 -3.6041
H 1.1787 0.2876 3.3660
C -1.0349 -0.3296 2.1197
O -1.9881 -2.2401 -0.0286
H 0.9959 2.4382 -2.2284
H -2.0425 0.9308 0.7005
H 1.2373 1.4210 -0.7905
C -2.0742 -0.1016 1.0408
H 2.2108 -0.0874 1.9687
C 0.4501 -0.0262 -2.8628
H -1.2170 0.3297 2.9749
C 1.2755 -0.3268 2.4662
H 0.5487 -1.2336 -1.0115
O 1.7189 0.5345 -2.6149
C 1.6345 1.6729 -1.7779
O 0.2326 -0.0591 1.5549
C -1.7981 -1.0498 -0.1051
H -1.0784 -1.3678 2.4654
C -0.1291 -0.6293 -1.6186
H -3.0631 -0.3231 1.4399
N -1.3340 -0.4242 -1.2759

## COC/C=N\C(=O)CCOC, C7H13NO3

Rotational constants (GHz): 1.248, 0.850, 0.599

24
C7H13NO3
C 1.6448 1.7316 0.3744
H 1.8383 0.5567 -3.3369
C 1.4377 0.5903 -2.3286
C -1.9110 -0.5604 0.9599
O 0.3415 0.2123 2.5815
H 2.2168 2.5762 -0.0062
N 0.6771 1.9784 1.1584
H -2.4082 -2.5872 -0.6189
C -0.0801 0.9362 1.7099
H -0.7322 -2.6994 -1.1978
H -2.1453 1.3079 1.9826
H 1.3074 -0.3644 0.0308
O -1.1285 -1.0365 -0.1180
H -2.9749 -0.6256 0.7089
H -1.7232 -1.1615 1.8546
H 0.9317 1.5486 -2.1769
H 2.9641 0.0726 0.4917
H 0.7065 -0.2105 -2.1917
H -1.1028 -3.0090 0.5135
H -1.6215 1.4675 0.3052
O 2.5298 0.4328 -1.4429
C -1.3606 -2.4062 -0.3616
C -1.5087 0.8734 1.2100
C 2.1013 0.3760 -0.1019

## CS(=O)(=O)C[SiH2]O, C2H8O3SSi

Rotational constants (GHz): 3.572, 1.201, 1.128

15
C2H8O3SSi
H 1.0989 -1.6089 1.7803
C -0.8664 -0.1570 0.0365
Si -1.3685 1.5462 -0.6323
O 1.5605 0.6917 0.2782
O -0.5439 2.6972 0.1704
H 0.3868 2.4863 0.3010
S 0.8448 -0.4416 -0.2548
H -1.4302 -0.9619 -0.4347
H -1.1355 1.5551 -2.0849
H -1.0307 -0.1669 1.1151
C 1.2661 -1.8425 0.7330
H 0.6723 -2.6935 0.4117
O 1.0214 -0.7991 -1.6301
H 2.3221 -2.0272 0.5496
H -2.7979 1.7221 -0.3391

## COC(=O)C[C@@H](N)[C@@H]1CO1, C6H11NO3

Rotational constants (GHz): 4.104, 0.588, 0.550

21
C6H11NO3
C 1.5873 1.7117 0.1300
C -3.2038 -2.0544 0.4669
C -0.4867 0.3868 0.1229
H 1.2060 0.0502 1.3801
H -0.9452 1.1596 0.7437
H -3.1418 -2.2971 1.5243
N 1.6164 -0.5998 -0.6079
C 1.0169 0.3311 0.3362
H -0.7052 0.6364 -0.9162
O -0.6241 -1.9042 0.8739
O -2.4809 -0.8491 0.1909
H 2.0232 1.4932 -2.0101
H -4.2284 -1.8503 0.1795
H 2.0578 3.2320 -1.3922
C 2.0639 2.1731 -1.1711
O 2.9856 1.7865 -0.1376
H 1.3618 -1.5412 -0.3405
H 1.2368 2.4570 0.8375
C -1.1666 -0.9165 0.4437
H 2.6245 -0.5259 -0.5419
H -2.7976 -2.8791 -0.1124